A relaxed molecule, calculated positions (Å). Atoms in the order of the SMILES, hydrogens last

CC(=O)N/C=C(\O)CF:

Positions:
C1 -2.678 -1.414 -0.325
C2 -1.323 -0.781 -0.494
O3 -0.642 -1.009 -1.492
N4 -0.920 0.027 0.510
C5 0.273 0.785 0.599
C6 1.463 0.480 0.071
O7 1.789 -0.594 -0.668
C8 2.657 1.362 0.264
F9 2.389 2.403 1.130
H10 -3.243 -1.262 -1.240
H11 -3.236 -1.016 0.519
H12 -2.542 -2.485 -0.190
H13 -1.578 0.166 1.257
H14 0.185 1.689 1.178
H15 0.962 -0.907 -1.104
H16 2.969 1.781 -0.692
H17 3.475 0.771 0.677